**Computed reaction enthalpies from bond strengths (gas phase, 298.15 K, bond dissociation enthalpies in kJ/mol, ±2 kJ/mol)**

CCc1nc(S(C)(=O)=O)co1 + N → CS(N)(=O)=O + CCc1ncco1; broken S-C in CCc1nc(S(C)(=O)=O)co1 362.8, N-H in N 448.6; formed S-N in CS(N)(=O)=O 328.2, C-H in CCc1ncco1 496.3; ΔH 811.4 - 824.5 = -13.1 kJ/mol